## Bond dissociation enthalpies (computed, gas phase, 298.15 K, some bonds left out, machine-learned potential, ±1.9 kJ/mol)

### CC(O)(O)Cc1ccccc1

{"bond": "C-C", "radicals_formed": "C[C](O)O + benzyl radical ([CH2]c1ccccc1)", "bond_dissociation_enthalpy_kj_per_mol": 325}
{"bond": "C-C", "radicals_formed": "methyl radical ([CH3]) + O[C](O)Cc1ccccc1", "bond_dissociation_enthalpy_kj_per_mol": 379}
{"bond": "C-H", "radicals_formed": "CC(O)(O)[CH]c1ccccc1 + hydrogen atom ([H])", "bond_dissociation_enthalpy_kj_per_mol": 383}
{"bond": "C-O", "radicals_formed": "C[C](O)Cc1ccccc1 + hydroxyl radical ([OH])", "bond_dissociation_enthalpy_kj_per_mol": 420}
{"bond": "C-H", "radicals_formed": "[CH2]C(O)(O)Cc1ccccc1 + hydrogen atom ([H])", "bond_dissociation_enthalpy_kj_per_mol": 433}
{"bond": "C-C", "radicals_formed": "[CH2]C(C)(O)O + phenyl radical ([c]1ccccc1)", "bond_dissociation_enthalpy_kj_per_mol": 441}
{"bond": "O-H", "radicals_formed": "CC([O])(O)Cc1ccccc1 + hydrogen atom ([H])", "bond_dissociation_enthalpy_kj_per_mol": 449}
{"bond": "C-H", "radicals_formed": "CC(O)(O)Cc1c[c]ccc1 + hydrogen atom ([H])", "bond_dissociation_enthalpy_kj_per_mol": 471}
{"bond": "C-H", "radicals_formed": "CC(O)(O)Cc1[c]cccc1 + hydrogen atom ([H])", "bond_dissociation_enthalpy_kj_per_mol": 471}
{"bond": "C-H", "radicals_formed": "CC(O)(O)Cc1cc[c]cc1 + hydrogen atom ([H])", "bond_dissociation_enthalpy_kj_per_mol": 472}

### CC(O)(O)F

{"bond": "C-C", "radicals_formed": "methyl radical ([CH3]) + O[C](O)F", "bond_dissociation_enthalpy_kj_per_mol": 401}
{"bond": "C-H", "radicals_formed": "[CH2]C(O)(O)F + hydrogen atom ([H])", "bond_dissociation_enthalpy_kj_per_mol": 440}
{"bond": "C-O", "radicals_formed": "C[C](O)F + hydroxyl radical ([OH])", "bond_dissociation_enthalpy_kj_per_mol": 446}
{"bond": "O-H", "radicals_formed": "CC([O])(O)F + hydrogen atom ([H])", "bond_dissociation_enthalpy_kj_per_mol": 471}
{"bond": "C-F", "radicals_formed": "C[C](O)O + fluorine atom ([F])", "bond_dissociation_enthalpy_kj_per_mol": 517}

### CC(O)(O)O

{"bond": "C-C", "radicals_formed": "methyl radical ([CH3]) + O[C](O)O", "bond_dissociation_enthalpy_kj_per_mol": 380}
{"bond": "C-O", "radicals_formed": "C[C](O)O + hydroxyl radical ([OH])", "bond_dissociation_enthalpy_kj_per_mol": 432}
{"bond": "C-H", "radicals_formed": "[CH2]C(O)(O)O + hydrogen atom ([H])", "bond_dissociation_enthalpy_kj_per_mol": 436}
{"bond": "O-H", "radicals_formed": "CC([O])(O)O + hydrogen atom ([H])", "bond_dissociation_enthalpy_kj_per_mol": 464}

### CC(O)(O)OC(F)(F)F

{"bond": "C-C", "radicals_formed": "methyl radical ([CH3]) + O[C](O)OC(F)(F)F", "bond_dissociation_enthalpy_kj_per_mol": 387}
{"bond": "C-O", "radicals_formed": "C[C](O)OC(F)(F)F + hydroxyl radical ([OH])", "bond_dissociation_enthalpy_kj_per_mol": 429}
{"bond": "C-O", "radicals_formed": "C[C](O)O + [O]C(F)(F)F", "bond_dissociation_enthalpy_kj_per_mol": 431}
{"bond": "C-H", "radicals_formed": "[CH2]C(O)(O)OC(F)(F)F + hydrogen atom ([H])", "bond_dissociation_enthalpy_kj_per_mol": 440}
{"bond": "C-O", "radicals_formed": "CC([O])(O)O + F[C](F)F", "bond_dissociation_enthalpy_kj_per_mol": 442}
{"bond": "O-H", "radicals_formed": "CC([O])(O)OC(F)(F)F + hydrogen atom ([H])", "bond_dissociation_enthalpy_kj_per_mol": 471}
{"bond": "C-F", "radicals_formed": "CC(O)(O)O[C](F)F + fluorine atom ([F])", "bond_dissociation_enthalpy_kj_per_mol": 532}

### CC(O)(O)S(C)(=O)=O

{"bond": "C-S", "radicals_formed": "C[C](O)O + C[S](=O)=O", "bond_dissociation_enthalpy_kj_per_mol": 285}
{"bond": "C-S", "radicals_formed": "CC(O)(O)[S](=O)=O + methyl radical ([CH3])", "bond_dissociation_enthalpy_kj_per_mol": 292}
{"bond": "C-C", "radicals_formed": "methyl radical ([CH3]) + CS(=O)(=O)[C](O)O", "bond_dissociation_enthalpy_kj_per_mol": 374}
{"bond": "C-O", "radicals_formed": "C[C](O)S(C)(=O)=O + hydroxyl radical ([OH])", "bond_dissociation_enthalpy_kj_per_mol": 397}
{"bond": "C-H", "radicals_formed": "[CH2]C(O)(O)S(C)(=O)=O + hydrogen atom ([H])", "bond_dissociation_enthalpy_kj_per_mol": 432}
{"bond": "C-H", "radicals_formed": "[CH2]S(=O)(=O)C(C)(O)O + hydrogen atom ([H])", "bond_dissociation_enthalpy_kj_per_mol": 437}

### CC(O)(O)[Si](C)(C)C

{"bond": "C-Si", "radicals_formed": "C[C](O)O + C[Si](C)C", "bond_dissociation_enthalpy_kj_per_mol": 341}
{"bond": "C-C", "radicals_formed": "methyl radical ([CH3]) + C[Si](C)(C)[C](O)O", "bond_dissociation_enthalpy_kj_per_mol": 352}
{"bond": "O-H", "radicals_formed": "CC([O])(O)[Si](C)(C)C + hydrogen atom ([H])", "bond_dissociation_enthalpy_kj_per_mol": 380}
{"bond": "C-O", "radicals_formed": "C[C](O)[Si](C)(C)C + hydroxyl radical ([OH])", "bond_dissociation_enthalpy_kj_per_mol": 388}
{"bond": "C-Si", "radicals_formed": "C[Si](C)C(C)(O)O + methyl radical ([CH3])", "bond_dissociation_enthalpy_kj_per_mol": 390}
{"bond": "C-H", "radicals_formed": "[CH2]C(O)(O)[Si](C)(C)C + hydrogen atom ([H])", "bond_dissociation_enthalpy_kj_per_mol": 423}
{"bond": "C-H", "radicals_formed": "[CH2][Si](C)(C)C(C)(O)O + hydrogen atom ([H])", "bond_dissociation_enthalpy_kj_per_mol": 424}